Reaction energies, calculated (gas phase, 298.15 K, machine-learned potential, ±2 kJ/mol):

{"reaction": "CN(C)CC=NO + ClCl (chlorine) = CN(C)C(Cl)C=NO + Cl (hydrogen chloride)", "reaction_enthalpy_kj_per_mol": -137.9, "gibbs_energy_of_reaction_kj_per_mol": -136.1, "log10_k": 23.8}
{"reaction": "C#CCC(F)OC(C)=O + [H][H] (hydrogen) = C=CCC(F)OC(C)=O", "reaction_enthalpy_kj_per_mol": -171.6, "gibbs_energy_of_reaction_kj_per_mol": -135.0, "log10_k": 23.7}